**Geometry (calculated, gas phase, Å, at the energy minimum)**

COC(CCC(=O)O)(OC)N(C)C, C8H17NO4:

30
C8H17NO4
C 1.76 -0.32 1.20
H 1.92 -1.34 -1.88
H -1.42 1.12 3.65
H -0.31 -3.33 -1.15
H -3.24 0.18 0.61
H -1.96 -0.95 1.07
C 1.09 1.83 0.35
C -0.01 -0.14 -0.56
O -1.62 0.42 3.02
H 2.00 0.19 2.14
H -1.44 1.45 -0.76
O 0.49 0.18 -1.84
O 0.04 -1.53 -0.34
H 1.99 -0.10 -3.16
H -0.53 -1.98 -2.29
N 0.71 0.44 0.55
C -1.77 1.03 1.83
C -1.45 0.37 -0.57
C -0.69 -2.32 -1.26
H 2.55 0.28 -1.52
H -1.97 -0.08 -1.41
H 1.41 -1.32 1.44
H 1.97 1.94 -0.29
C -2.16 0.07 0.74
O -1.66 2.22 1.70
H -1.75 -2.31 -1.04
H 0.27 2.39 -0.09
C 1.81 -0.27 -2.10
H 2.68 -0.40 0.62
H 1.31 2.27 1.32

Rotational constants (GHz): 1.187, 0.623, 0.546

COC(CCC(=O)O)(OC)P(C)C, C8H17O4P:

30
C8H17O4P
H -2.42 1.68 -0.90
H 1.01 -0.03 2.22
O -0.71 0.60 -1.39
C -0.01 0.36 2.32
C -0.91 -0.72 2.86
H -1.62 0.98 1.08
O -0.69 -1.19 0.10
O -2.11 -0.68 2.87
C 1.88 -0.25 -2.25
H 0.01 1.14 3.08
H 2.07 2.22 0.58
H -2.42 0.82 -2.45
H 1.21 0.40 -2.81
C -0.53 0.93 1.01
H 2.91 -0.02 -2.51
H -0.88 -2.36 3.75
O -0.22 -1.75 3.40
C -0.16 0.08 -0.20
C 2.08 1.82 -0.43
C -2.13 0.76 -1.40
H 1.37 2.37 -1.05
C -0.40 -2.22 -0.83
H -2.62 -0.09 -0.93
H 0.66 -2.49 -0.79
H 3.08 1.96 -0.82
H -0.66 -1.92 -1.85
H -0.17 1.94 0.85
H -1.00 -3.07 -0.54
H 1.68 -1.28 -2.52
P 1.72 0.01 -0.44

Rotational constants (GHz): 0.975, 0.501, 0.459